**Reaction energies (computed, isolated molecules, 298.15 K, machine-learned potential, ±0.5 kcal/mol)**

reaction,reaction enthalpy (kcal/mol)
CC#CC1C=C(Br)C1 + Cl = CC#CC1C=C(Cl)C1 + Br,1.0
CC#CC1C=C(Br)C1 + Br = CC#CC1CC(Br)(Br)C1,-18.9
CC#CC1C=C(Br)C1 + BrBr = CC#CC1CC(Br)(Br)C1Br,-29.3
CC#CC1C=C(Br)C1 + O = CC#CC1CC(Br)C1O,-17.5
CC(N)CF + ClCl = CC(N)(Cl)CF + Cl,-35.0
CC(N)CF + C = CC(C)N + CF,6.5
CC(N)CF + C = CC + NCCF,6.0
CC(N)CF + ClCl = NC(CF)CCl + Cl,-27.9